Bond dissociation enthalpies, computed (isolated molecules, 298.15 K, ±2 kJ/mol):

**C=CC(CF)OC(=O)Cc1ccccc1**

{"bond": "C-C", "radicals_formed": "vinyl radical ([CH]=C) + O=C(Cc1ccccc1)O[CH]CF", "bond_dissociation_enthalpy_kj_per_mol": 417.7}
{"bond": "C-C", "radicals_formed": "C=C[CH]OC(=O)Cc1ccccc1 + [CH2]F", "bond_dissociation_enthalpy_kj_per_mol": 320.5}
{"bond": "C-F", "radicals_formed": "[CH2]C(C=C)OC(=O)Cc1ccccc1 + fluorine atom ([F])", "bond_dissociation_enthalpy_kj_per_mol": 474.8}
{"bond": "C-O", "radicals_formed": "C=C[CH]CF + [O]C(=O)Cc1ccccc1", "bond_dissociation_enthalpy_kj_per_mol": 318.0}
{"bond": "C-O", "radicals_formed": "C=CC([O])CF + O=[C]Cc1ccccc1", "bond_dissociation_enthalpy_kj_per_mol": 428.1}
{"bond": "C-C", "radicals_formed": "C=CC(CF)O[C]=O + benzyl radical ([CH2]c1ccccc1)", "bond_dissociation_enthalpy_kj_per_mol": 344.3}
{"bond": "C-C", "radicals_formed": "[CH2]C(=O)OC(C=C)CF + phenyl radical ([c]1ccccc1)", "bond_dissociation_enthalpy_kj_per_mol": 417.1}
{"bond": "C-H", "radicals_formed": "[CH]=CC(CF)OC(=O)Cc1ccccc1 + hydrogen atom ([H])", "bond_dissociation_enthalpy_kj_per_mol": 467.6}
{"bond": "C-H", "radicals_formed": "C=[C]C(CF)OC(=O)Cc1ccccc1 + hydrogen atom ([H])", "bond_dissociation_enthalpy_kj_per_mol": 457.6}
{"bond": "C-H", "radicals_formed": "C=C[C](CF)OC(=O)Cc1ccccc1 + hydrogen atom ([H])", "bond_dissociation_enthalpy_kj_per_mol": 365.7}
{"bond": "C-H", "radicals_formed": "C=CC([CH]F)OC(=O)Cc1ccccc1 + hydrogen atom ([H])", "bond_dissociation_enthalpy_kj_per_mol": 422.5}
{"bond": "C-H", "radicals_formed": "C=CC(CF)OC(=O)[CH]c1ccccc1 + hydrogen atom ([H])", "bond_dissociation_enthalpy_kj_per_mol": 359.8}
{"bond": "C-H", "radicals_formed": "C=CC(CF)OC(=O)Cc1[c]cccc1 + hydrogen atom ([H])", "bond_dissociation_enthalpy_kj_per_mol": 473.8}
{"bond": "C-H", "radicals_formed": "C=CC(CF)OC(=O)Cc1c[c]ccc1 + hydrogen atom ([H])", "bond_dissociation_enthalpy_kj_per_mol": 471.7}
{"bond": "C-H", "radicals_formed": "C=CC(CF)OC(=O)Cc1cc[c]cc1 + hydrogen atom ([H])", "bond_dissociation_enthalpy_kj_per_mol": 472.5}

**CCC=CC1CC1**

{"bond": "C-C", "radicals_formed": "methyl radical ([CH3]) + [CH2]C=CC1CC1", "bond_dissociation_enthalpy_kj_per_mol": 304.6}
{"bond": "C-C", "radicals_formed": "ethyl radical ([CH2]C) + [CH]=CC1CC1", "bond_dissociation_enthalpy_kj_per_mol": 416.0}
{"bond": "C-C", "radicals_formed": "[CH]=CCC + [CH]1CC1", "bond_dissociation_enthalpy_kj_per_mol": 461.0}
{"bond": "C-H", "radicals_formed": "[CH2]CC=CC1CC1 + hydrogen atom ([H])", "bond_dissociation_enthalpy_kj_per_mol": 425.0}
{"bond": "C-H", "radicals_formed": "C[CH]C=CC1CC1 + hydrogen atom ([H])", "bond_dissociation_enthalpy_kj_per_mol": 351.9}
{"bond": "C-H", "radicals_formed": "CC[C]=CC1CC1 + hydrogen atom ([H])", "bond_dissociation_enthalpy_kj_per_mol": 452.9}
{"bond": "C-H", "radicals_formed": "CCC=[C]C1CC1 + hydrogen atom ([H])", "bond_dissociation_enthalpy_kj_per_mol": 447.0}
{"bond": "C-H", "radicals_formed": "CCC=C[C]1CC1 + hydrogen atom ([H])", "bond_dissociation_enthalpy_kj_per_mol": 396.5}
{"bond": "C-H", "radicals_formed": "CCC=CC1[CH]C1 + hydrogen atom ([H])", "bond_dissociation_enthalpy_kj_per_mol": 452.4}